Molecules relaxed and distorted: computed positions (pm); atoms in the order of the SMILES, hydrogens last

# CC(=O)[C@H]1CC[C@@H](C2CCC2)CC1

87 zJ higher:
33
positions
C 44.0 -382.5 -120.6
C 99.4 -286.3 -13.6
O 220.6 -266.2 2.3
C -4.8 -219.4 78.2
C 63.1 -118.0 175.1
C 101.9 6.7 93.6
C -14.7 69.4 23.8
C 28.4 198.0 -52.0
C -87.2 279.2 -113.0
C -79.6 370.9 8.5
C 61.5 317.0 38.4
C -70.4 -29.7 -74.8
C -119.2 -153.6 4.8
H 6.8 -321.6 -204.1
H -38.6 -438.1 -79.5
H 128.7 -443.6 -156.4
H -42.5 -307.8 141.1
H -10.3 -91.8 253.5
H 147.4 -159.9 223.5
H 143.6 81.4 169.4
H 181.8 -13.0 31.2
H -91.9 100.4 94.3
H 105.4 169.7 -124.6
H -180.9 228.6 -128.7
H -59.9 329.6 -206.4
H -86.6 480.1 -12.2
H -154.2 347.3 83.8
H 139.7 379.4 -3.8
H 89.1 291.5 140.3
H 1.8 -59.8 -148.5
H -154.5 7.0 -128.6
H -198.8 -130.9 71.4
H -162.5 -229.8 -67.9

Relaxed:
33
positions
C 46.6 -379.9 -118.5
C 99.1 -286.6 -11.9
O 218.2 -267.5 0.3
C -3.1 -220.9 79.8
C 60.7 -118.0 172.5
C 101.6 8.9 98.2
C -14.8 70.9 21.1
C 28.7 196.2 -53.6
C -88.2 279.4 -112.6
C -79.3 373.6 9.4
C 61.4 316.7 38.4
C -73.5 -33.3 -74.1
C -118.8 -157.9 1.3
H 7.7 -321.2 -201.8
H -35.1 -441.5 -80.9
H 127.8 -442.4 -154.4
H -43.6 -303.5 139.4
H -11.9 -92.5 250.2
H 147.6 -161.7 221.8
H 142.3 81.1 169.3
H 181.6 -14.9 27.9
H -93.3 98.8 92.8
H 107.2 169.1 -124.6
H -182.7 227.9 -129.1
H -59.3 329.8 -204.7
H -87.1 480.5 -9.3
H -150.8 346.5 86.9
H 139.8 379.5 -3.7
H 85.9 294.7 142.1
H 3.2 -60.2 -147.7
H -157.3 8.6 -129.9
H -196.9 -129.8 72.5
H -163.5 -230.3 -66.9

# C[S@@](=O)c1cccc(/C=C/c2ccncc2)c1

Relaxed:
30
positions
C 306.9 -217.9 316.1
S 200.7 -80.1 362.3
O 261.3 40.8 301.9
C 62.7 -127.1 258.0
C -21.5 -231.8 295.0
C -128.4 -263.4 212.3
C -150.8 -190.0 96.2
C -67.7 -83.4 60.4
C -97.1 -8.3 -61.7
C -34.5 103.6 -101.6
C -64.2 178.5 -223.8
C -149.7 132.7 -324.5
C -171.1 211.8 -436.4
N -114.6 331.4 -455.8
C -32.6 374.6 -359.7
C -4.5 302.9 -244.1
C 40.7 -52.8 143.7
H 323.1 -213.5 208.6
H 400.4 -204.7 369.7
H 259.4 -311.6 344.9
H -4.2 -287.1 386.4
H -194.9 -344.4 238.4
H -235.0 -214.7 32.8
H -177.8 -48.3 -122.0
H 43.9 145.7 -39.9
H -198.5 36.6 -317.6
H -236.9 177.3 -515.1
H 13.1 471.3 -376.0
H 63.0 343.8 -170.2
H 109.1 28.3 122.2

1027 zJ higher:
30
positions
C 315.7 -214.2 320.0
S 202.9 -85.4 360.7
O 266.2 39.9 306.2
C 56.0 -121.8 262.0
C -16.2 -215.9 289.4
C -138.9 -268.6 209.6
C -145.6 -185.2 89.0
C -61.4 -85.4 54.1
C -85.2 -11.1 -57.9
C -41.1 100.4 -109.1
C -57.6 186.5 -223.0
C -148.8 133.6 -322.7
C -160.9 202.0 -439.6
N -115.6 336.9 -464.3
C -36.5 366.5 -350.4
C -3.6 294.4 -243.5
C 48.5 -48.4 150.5
H 309.8 -222.3 199.2
H 401.7 -199.0 372.7
H 255.7 -306.5 350.2
H -2.6 -272.4 376.5
H -204.2 -347.6 245.2
H -232.6 -216.3 24.2
H -181.9 -46.8 -137.3
H 44.4 147.6 -40.5
H -185.7 29.9 -325.6
H -230.3 176.8 -519.0
H 6.7 475.8 -376.8
H 59.2 339.1 -175.3
H 112.4 23.9 126.0